Computed reaction thermochemistry (isolated molecules, 298.15 K, from a machine-learned potential, ±2 kJ/mol):

{"reaction": "[N-]=[N+]=NCCCCl + C -> CCCN=[N+]=[N-] + CCl", "reaction_enthalpy_kj_per_mol": 20}
{"reaction": "[N-]=[N+]=NCCCCl + ClCl -> [N-]=[N+]=NC(Cl)CCCl + Cl", "reaction_enthalpy_kj_per_mol": -129}
{"reaction": "[N-]=[N+]=NCCCCl + [H][H] -> NCCCCl + N#N", "reaction_enthalpy_kj_per_mol": -318}
{"reaction": "[N-]=[N+]=NCCCCl + C -> CCCl + CCN=[N+]=[N-]", "reaction_enthalpy_kj_per_mol": 12}
{"reaction": "[N-]=[N+]=NCCCCl -> C=CCN=[N+]=[N-] + Cl", "reaction_enthalpy_kj_per_mol": 66}
{"reaction": "[N-]=[N+]=NCCCCl + O -> [N-]=[N+]=NCCCO + Cl", "reaction_enthalpy_kj_per_mol": 26}
{"reaction": "[N-]=[N+]=NCCCCl + C#C -> ClCCCn1ccnn1", "reaction_enthalpy_kj_per_mol": -281}
{"reaction": "[N-]=[N+]=NCCCCl + ClCl -> [N-]=[N+]=NCC(Cl)CCl + Cl", "reaction_enthalpy_kj_per_mol": -119}
{"reaction": "N#Cc1ccc(C2C=CCC2)cc1 + ClCl -> N#Cc1ccc(C2C=CCC2)cc1Cl + Cl", "reaction_enthalpy_kj_per_mol": -115}
{"reaction": "N#Cc1ccc(C2C=CCC2)cc1 + Br -> N#Cc1ccc(C2CCC(Br)C2)cc1", "reaction_enthalpy_kj_per_mol": -67}
{"reaction": "N#Cc1ccc(C2C=CCC2)cc1 + O[N+](=O)[O-] -> N#Cc1ccc(C2C=CCC2)cc1[N+](=O)[O-] + O", "reaction_enthalpy_kj_per_mol": -100}
{"reaction": "N#Cc1ccc(C2C=CCC2)cc1 + ClCl -> N#Cc1ccc(C2C=CCC2)c(Cl)c1 + Cl", "reaction_enthalpy_kj_per_mol": -119}
{"reaction": "N#Cc1ccc(C2C=CCC2)cc1 + O -> N#Cc1ccc(C2CCC(O)C2)cc1", "reaction_enthalpy_kj_per_mol": -39}
{"reaction": "N#Cc1ccc(C2C=CCC2)cc1 + [H][H] -> N#Cc1ccc(C2CCCC2)cc1", "reaction_enthalpy_kj_per_mol": -110}
{"reaction": "N#Cc1ccc(C2C=CCC2)cc1 + O -> N#Cc1ccc(C2CCCC2O)cc1", "reaction_enthalpy_kj_per_mol": -37}
{"reaction": "N#Cc1ccc(C2C=CCC2)cc1 + Cl -> N#Cc1ccc(C2CCC(Cl)C2)cc1", "reaction_enthalpy_kj_per_mol": -59}
{"reaction": "CC(C)CC(N)C#N + O -> CC(C)CC(N)C(N)=O", "reaction_enthalpy_kj_per_mol": -84}
{"reaction": "CC(C)CC(N)C#N + ClCl -> CC(CCl)CC(N)C#N + Cl", "reaction_enthalpy_kj_per_mol": -120}
{"reaction": "CC(C)CC(N)C#N + C -> CC(C)C + CC(N)C#N", "reaction_enthalpy_kj_per_mol": 10}
{"reaction": "CC(C)CC(N)C#N + C -> CCC + CCC(N)C#N", "reaction_enthalpy_kj_per_mol": 16}
{"reaction": "CC(C)CC(N)C#N + ClCl -> CC(C)C(Cl)C(N)C#N + Cl", "reaction_enthalpy_kj_per_mol": -126}